# Computed torsional profiles of COC(=O)CF (isolated molecules, the rest relaxed at each angle, atoms numbered as in the SMILES, hydrogens last, ±0.004 eV)

{"o2_c3_c5_f6_angle_degrees": -150, "energy_ev": 0.033}
{"o2_c3_c5_f6_angle_degrees": -120, "energy_ev": 0.089}
{"o2_c3_c5_f6_angle_degrees": -90, "energy_ev": 0.098}
{"o2_c3_c5_f6_angle_degrees": -60, "energy_ev": 0.066}
{"o2_c3_c5_f6_angle_degrees": -30, "energy_ev": 0.022}
{"o2_c3_c5_f6_angle_degrees": 0, "energy_ev": 0.004}
{"o2_c3_c5_f6_angle_degrees": 30, "energy_ev": 0.022}
{"o2_c3_c5_f6_angle_degrees": 60, "energy_ev": 0.066}
{"o2_c3_c5_f6_angle_degrees": 90, "energy_ev": 0.098}
{"o2_c3_c5_f6_angle_degrees": 120, "energy_ev": 0.089}
{"o2_c3_c5_f6_angle_degrees": 150, "energy_ev": 0.033}
{"o2_c3_c5_f6_angle_degrees": 180, "energy_ev": 0.000}